Calculated conformers (isolated molecules, atoms numbered as in the SMILES, hydrogens last, machine-learned potential, ±0.004 eV)

CC(=O)C(=O)CCC(=O)C(C)C:

conformer	shape	energy above the lowest (eV)
1	C1-C2-C4-O5 -24°; C2-C4-C6-C7 -127°; C4-C6-C7-C8 59°; C6-C7-C8-O9 -13°; C7-C8-C10-C11 150°	0.000
2	C1-C2-C4-O5 -25°; C2-C4-C6-C7 -132°; C4-C6-C7-C8 56°; C6-C7-C8-O9 -2°; C7-C8-C10-C11 -152°	0.006
3	C1-C2-C4-O5 -28°; C2-C4-C6-C7 -44°; C4-C6-C7-C8 -45°; C6-C7-C8-O9 24°; C7-C8-C10-C11 -154°	0.024
4	C1-C2-C4-O5 -16°; C2-C4-C6-C7 -157°; C4-C6-C7-C8 64°; C6-C7-C8-O9 2°; C7-C8-C10-C11 -74°	0.028
5	C1-C2-C4-O5 -30°; C2-C4-C6-C7 -34°; C4-C6-C7-C8 -43°; C6-C7-C8-O9 2°; C7-C8-C10-C11 -90°	0.030

O/C(=C/Cc1ccccc1)Cc1ccc(F)cc1:

conformer	shape	energy above the lowest (eV)
1	H19-O1-C2-C3 -2°; C2-C3-C4-C5 -114°; C3-C4-C5-C6 -126°; O1-C2-C11-C12 -94°; C2-C11-C12-C13 -122°	0.000
2	H19-O1-C2-C3 -2°; C2-C3-C4-C5 -70°; C3-C4-C5-C6 142°; O1-C2-C11-C12 -68°; C2-C11-C12-C13 -103°	0.002
3	H19-O1-C2-C3 -3°; C2-C3-C4-C5 -112°; C3-C4-C5-C6 -135°; O1-C2-C11-C12 -85°; C2-C11-C12-C13 -112°	0.004
4	H19-O1-C2-C3 -3°; C2-C3-C4-C5 -91°; C3-C4-C5-C6 -4°; O1-C2-C11-C12 -76°; C2-C11-C12-C13 -97°	0.020
5	H19-O1-C2-C3 -158°; C2-C3-C4-C5 -72°; C3-C4-C5-C6 -54°; O1-C2-C11-C12 -59°; C2-C11-C12-C13 -69°	0.020

O/C(=C\Cc1ccccc1)Cc1ccc(F)cc1:

conformer	shape	energy above the lowest (eV)
1	H19-O1-C2-C3 -13°; C2-C3-C4-C5 46°; C3-C4-C5-C6 -131°; O1-C2-C11-C12 -71°; C2-C11-C12-C13 -96°	0.000
2	H19-O1-C2-C3 13°; C2-C3-C4-C5 -48°; C3-C4-C5-C6 133°; O1-C2-C11-C12 68°; C2-C11-C12-C13 -83°	0.001
3	H19-O1-C2-C3 -13°; C2-C3-C4-C5 46°; C3-C4-C5-C6 -132°; O1-C2-C11-C12 -70°; C2-C11-C12-C13 -79°	0.002
4	H19-O1-C2-C3 -13°; C2-C3-C4-C5 52°; C3-C4-C5-C6 -126°; O1-C2-C11-C12 -180°; C2-C11-C12-C13 -92°	0.002
5	H19-O1-C2-C3 -162°; C2-C3-C4-C5 110°; C3-C4-C5-C6 -64°; O1-C2-C11-C12 -58°; C2-C11-C12-C13 -55°	0.011

CC(C)[C@H](O)C[C@H]1CC[C@H](C)[C@@H](CCc2ccccc2)C1:

conformer	shape	energy above the lowest (eV)
1	C1-C2-C4-O5 64°; C2-C4-O5-H30 57°; C2-C4-C6-C7 -158°; C4-C6-C7-C8 167°; C10-C12-C13-C14 179°; C6 on C7 equatorial; C11 on C10 equatorial; C13 on C12 equatorial	0.000
2	C1-C2-C4-O5 65°; C2-C4-O5-H30 -74°; C2-C4-C6-C7 -156°; C4-C6-C7-C8 173°; C10-C12-C13-C14 58°; C6 on C7 equatorial; C11 on C10 equatorial; C13 on C12 equatorial	0.056
3	C1-C2-C4-O5 61°; C2-C4-O5-H30 179°; C2-C4-C6-C7 -175°; C4-C6-C7-C8 64°; C10-C12-C13-C14 -100°; C6 on C7 equatorial; C11 on C10 equatorial; C13 on C12 equatorial	0.058
4	C1-C2-C4-O5 -169°; C2-C4-O5-H30 57°; C2-C4-C6-C7 -175°; C4-C6-C7-C8 64°; C10-C12-C13-C14 -99°; C6 on C7 equatorial; C11 on C10 equatorial; C13 on C12 equatorial	0.066
5	C1-C2-C4-O5 -167°; C2-C4-O5-H30 54°; C2-C4-C6-C7 -170°; C4-C6-C7-C8 -77°; C10-C12-C13-C14 -177°; C6 on C7 equatorial; C11 on C10 equatorial; C13 on C12 equatorial	0.113